Geometry and vibrations (calculated, gas phase, Å, at the energy minimum)

C[Si](C)(CNC(=O)Nc1ncno1)c1ccccc1, C12H16N4O2Si:

35
C[Si](C)(CNC(=O)Nc1ncno1)c1ccccc1 C12H16N4O2Si
H 2.468 0.911 -0.815
O -0.794 -1.201 3.691
H 0.695 -2.088 -2.113
H 0.882 0.091 -4.349
H 1.348 2.313 3.065
C 1.295 -1.383 3.365
H 2.358 -1.382 3.533
N -1.607 -1.720 1.617
C 1.688 1.170 -0.110
C 1.070 1.963 2.080
H -1.788 1.997 -2.797
C -0.629 1.392 0.468
H 0.394 -1.958 0.222
N 0.727 -1.692 2.156
C -0.272 1.847 1.735
O -2.635 -1.424 -0.379
H 2.131 0.231 -3.116
H -2.509 -1.494 2.003
H -1.039 2.110 2.451
N -0.418 -1.944 -0.382
H 1.232 1.660 -3.627
C 2.051 1.629 1.153
C -0.538 -1.551 2.431
Si -0.152 0.272 -2.115
H -1.679 1.304 0.218
H -2.587 0.649 -1.961
C 1.147 0.594 -3.417
C 0.343 1.038 -0.479
C -0.231 -1.610 -1.793
H -1.041 -2.063 -2.366
C -1.595 -1.677 0.201
H 3.097 1.724 1.412
N 0.471 -1.090 4.324
C -1.806 0.914 -2.674
H -2.076 0.470 -3.634

Harmonic vibrations (cm^-1): 23, 38, 47, 65, 76, 100, 112, 120, 135, 150, 160, 173, 196, 206, 236, 263, 288, 314, 323, 369, 399, 408, 438, 484, 555, 625, 626, 628, 636, 674, 684, 699, 713, 717, 731, 750, 762, 766, 776, 823, 844, 858, 866, 873, 894, 921, 937, 967, 973, 995, 1010, 1014, 1049, 1050, 1095, 1135, 1137, 1174, 1210, 1214, 1254, 1268, 1276, 1288, 1292, 1294, 1297, 1322, 1359, 1452, 1457, 1462, 1464, 1467, 1475, 1489, 1522, 1588, 1608, 1613, 1636, 1655, 1779, 3027, 3030, 3051, 3106, 3107, 3109, 3114, 3130, 3160, 3162, 3180, 3188, 3202, 3270, 3507, 3627
Zero-point energy: 7.488 eV
Entropy at 298.15 K (vibrations below 60 cm^-1 counted as 60): 593.8 J/(mol K)
Rotational constants (GHz): 0.551, 0.305, 0.245

CN(C)[C@@]12CC[C@@H](OC(F)(F)F)O[C@]1(B(O)O)C2, C9H15BF3NO4:

33
CN(C)[C@@]12CC[C@@H](OC(F)(F)F)O[C@]1(B(O)O)C2 C9H15BF3NO4
H 3.586 -0.630 -0.054
H 3.830 0.453 -1.432
N 1.837 0.310 -0.837
H 0.140 0.678 1.882
H -2.884 0.456 -1.413
O -2.327 0.997 -1.977
F -4.073 0.217 0.445
C 3.156 -0.287 -1.003
H 1.912 -1.008 1.467
O -1.532 -1.022 -0.010
C 0.349 -1.570 -1.450
H 0.704 -2.222 1.098
H 0.917 1.947 0.086
H 0.085 -2.581 -1.177
C 0.866 -0.664 -0.386
H 3.088 -1.135 -1.681
C -0.110 -0.380 1.879
H 2.577 2.217 -0.451
F -3.890 0.192 2.580
F -3.837 2.068 1.522
H 2.279 1.278 1.018
C -3.451 0.808 1.476
O -0.104 1.363 -2.586
H -2.124 -1.228 1.860
C 1.905 1.495 0.009
H -0.127 -0.711 2.916
H 0.719 -1.423 -2.455
B -1.014 0.684 -1.847
O -2.116 0.776 1.371
C -1.510 -0.536 1.289
H 0.786 1.095 -2.301
C -0.553 -0.483 -0.893
C 0.913 -1.154 1.054

Harmonic vibrations (cm^-1): 26, 50, 67, 90, 112, 134, 153, 158, 199, 215, 242, 269, 285, 295, 308, 330, 350, 367, 412, 418, 452, 474, 493, 506, 543, 577, 612, 624, 640, 654, 675, 681, 693, 774, 844, 849, 863, 881, 922, 942, 975, 995, 1023, 1029, 1031, 1055, 1067, 1072, 1096, 1122, 1128, 1159, 1171, 1191, 1198, 1204, 1244, 1256, 1270, 1279, 1319, 1321, 1358, 1368, 1381, 1415, 1426, 1428, 1444, 1466, 1468, 1484, 1492, 1496, 1503, 1510, 1513, 1528, 2978, 2982, 3058, 3076, 3085, 3087, 3102, 3112, 3128, 3134, 3134, 3140, 3239, 3595, 3862
Zero-point energy: 7.090 eV
Entropy at 298.15 K (vibrations below 60 cm^-1 counted as 60): 544.3 J/(mol K)
Rotational constants (GHz): 0.752, 0.294, 0.259

C1CC[C@@H]2CCCC[C@@]23CCC[C@@H]3CC1, C15H26:

41
C1CC[C@@H]2CCCC[C@@]23CCC[C@@H]3CC1 C15H26
H -1.017 1.310 3.137
C 0.551 -2.834 -0.065
H -1.658 3.294 -2.260
H 2.057 0.388 1.706
H 2.641 -0.882 -2.004
H -1.144 -1.570 -0.351
H -3.103 2.576 -0.468
H 0.006 1.687 1.034
H 0.257 -1.268 3.469
C -0.019 1.942 -1.965
C -1.496 2.301 -1.835
C 1.314 -2.449 -1.326
H 1.946 -1.360 1.788
C 2.092 -1.158 -1.101
C -0.572 0.756 1.075
H -1.558 3.103 0.156
H 0.336 2.322 -2.924
C -0.787 0.413 2.561
H -0.051 -3.727 -0.241
H -1.650 -0.247 2.655
C 1.354 -0.447 1.777
H 1.991 -3.252 -1.622
C 0.300 0.434 -1.891
H 1.263 -3.090 0.722
H 0.829 0.154 -2.804
H 2.838 -1.325 -0.319
H 1.812 0.856 -0.449
H -2.182 0.159 -0.281
C -2.045 2.306 -0.414
H -2.691 1.012 1.142
C -0.354 -1.693 0.394
H 0.608 -2.312 -2.150
C -1.920 0.997 0.368
H -0.856 -1.967 1.325
C 0.388 -0.359 0.578
H -0.629 -0.137 -1.911
C 1.172 0.002 -0.700
H 1.015 0.272 3.806
H 0.550 2.482 -1.203
H -2.083 1.608 -2.446
C 0.492 -0.295 3.038

Harmonic vibrations (cm^-1): 73, 100, 116, 160, 161, 197, 233, 249, 259, 297, 327, 330, 370, 378, 424, 434, 456, 498, 526, 544, 631, 645, 698, 769, 792, 814, 825, 845, 853, 858, 878, 896, 929, 946, 954, 960, 988, 998, 1012, 1029, 1040, 1047, 1063, 1078, 1086, 1102, 1113, 1132, 1134, 1146, 1161, 1176, 1191, 1202, 1229, 1235, 1252, 1270, 1271, 1282, 1292, 1297, 1308, 1321, 1326, 1334, 1340, 1352, 1359, 1369, 1374, 1376, 1386, 1388, 1395, 1397, 1399, 1405, 1408, 1483, 1487, 1488, 1490, 1494, 1497, 1500, 1502, 1503, 1511, 1514, 1523, 2992, 2997, 3011, 3013, 3023, 3024, 3027, 3027, 3029, 3031, 3032, 3033, 3042, 3056, 3058, 3062, 3065, 3067, 3067, 3072, 3074, 3078, 3080, 3085, 3101, 3112
Zero-point energy: 10.522 eV
Entropy at 298.15 K (vibrations below 60 cm^-1 counted as 60): 470.5 J/(mol K)
Rotational constants (GHz): 0.771, 0.592, 0.411

C1CC[C@@H]2CCCC[C@]23CCC[C@@H]3CC1, C15H26:

41
C1CC[C@@H]2CCCC[C@]23CCC[C@@H]3CC1 C15H26
H 0.994 -1.919 -2.665
H -0.683 -3.613 -2.088
H -2.776 1.412 2.532
C 0.440 1.903 1.221
H -1.192 0.137 -2.114
C -0.053 -1.611 -2.609
H 2.090 -0.475 0.568
C -0.407 -2.456 -0.283
H -2.252 0.946 0.939
C -1.489 -0.291 2.527
H -0.432 -1.626 -3.632
C 2.518 0.938 -1.029
H 1.791 2.983 -0.671
H 0.986 2.848 1.226
C 1.819 -0.320 -0.477
H -1.199 -0.175 3.575
H -0.335 -2.037 2.125
H 0.421 0.474 -2.704
H -1.019 -3.114 0.338
H 2.118 -1.220 -1.010
H -0.691 1.910 -0.610
H 3.350 1.229 -0.389
H -0.575 2.345 3.059
C -0.844 2.151 2.017
C 1.435 2.038 -1.076
H 0.629 -2.784 -0.154
C -0.148 -0.193 -2.058
H 2.932 0.757 -2.020
H 1.135 2.235 -2.103
H 1.090 1.201 1.740
H -1.894 -2.370 -1.817
C -0.562 -1.021 0.243
H -2.367 -0.942 2.522
C -0.824 -2.589 -1.739
C 0.253 1.487 -0.251
H -1.293 3.074 1.641
C -0.366 -1.005 1.768
H 0.601 -0.586 2.033
C 0.309 -0.041 -0.587
C -1.907 1.064 1.969
H -1.605 -0.748 0.041

Harmonic vibrations (cm^-1): 40, 92, 113, 129, 161, 234, 254, 264, 295, 312, 336, 343, 367, 405, 427, 442, 477, 496, 537, 571, 621, 699, 718, 757, 794, 804, 812, 828, 852, 866, 875, 888, 910, 929, 944, 967, 975, 983, 1004, 1025, 1039, 1046, 1062, 1082, 1092, 1097, 1111, 1117, 1138, 1152, 1158, 1171, 1182, 1201, 1220, 1230, 1242, 1260, 1269, 1278, 1294, 1300, 1308, 1316, 1318, 1331, 1338, 1341, 1363, 1368, 1371, 1379, 1381, 1392, 1395, 1400, 1404, 1409, 1417, 1482, 1484, 1488, 1492, 1493, 1495, 1500, 1503, 1506, 1517, 1530, 1536, 2991, 3007, 3010, 3013, 3014, 3018, 3019, 3030, 3032, 3038, 3040, 3049, 3051, 3053, 3057, 3062, 3068, 3070, 3073, 3076, 3087, 3094, 3098, 3108, 3117, 3128
Zero-point energy: 10.535 eV
Entropy at 298.15 K (vibrations below 60 cm^-1 counted as 60): 469.4 J/(mol K)
Rotational constants (GHz): 0.789, 0.599, 0.414